Bond dissociation enthalpy by substituent (computed, isolated molecules, 298.15 K, machine-learned potential, ±0.5 kcal/mol):

| substituent | molecule | product | bond dissociation enthalpy (kcal/mol) |
| --- | --- | --- | --- |
| 2-thienyl | CC#CCC(C(=O)O)c1cccs1 | CC#CC[C](C(=O)O)c1cccs1 + [H] | 79.5 |
| dimethylamino | CC#CCC(C(=O)O)N(C)C | CC#CC[C](C(=O)O)N(C)C + [H] | 84.2 |
| methylthio | CC#CCC(SC)C(=O)O | CC#CC[C](SC)C(=O)O + [H] | 86.1 |
| formyl | CC#CCC(C=O)C(=O)O | CC#CC[C](C=O)C(=O)O + [H] | 86.2 |
| 4-(trifluoromethyl)phenyl | CC#CCC(C(=O)O)c1ccc(C(F)(F)F)cc1 | CC#CC[C](C(=O)O)c1ccc(C(F)(F)F)cc1 + [H] | 86.9 |
| H | CC#CCCC(=O)O | CC#CC[CH]C(=O)O + [H] | 95.1 |

| substituent | molecule | product | bond dissociation enthalpy (kcal/mol) |
| --- | --- | --- | --- |
| 4-chlorophenyl | FC(Cc1ccccc1)c1ccc(Cl)cc1 | F[C](Cc1ccccc1)c1ccc(Cl)cc1 + [H] | 88.5 |
| 4-aminophenyl | Nc1ccc(C(F)Cc2ccccc2)cc1 | Nc1ccc([C](F)Cc2ccccc2)cc1 + [H] | 88.6 |
| 4-fluorophenyl | Fc1ccc(C(F)Cc2ccccc2)cc1 | F[C](Cc1ccccc1)c1ccc(F)cc1 + [H] | 89.1 |
| chloro | FC(Cl)Cc1ccccc1 | F[C](Cl)Cc1ccccc1 + [H] | 98.4 |
| isopropyl | CC(C)C(F)Cc1ccccc1 | CC(C)[C](F)Cc1ccccc1 + [H] | 98.4 |
| H | FCCc1ccccc1 | F[CH]Cc1ccccc1 + [H] | 99.9 |
| phenoxy | FC(Cc1ccccc1)Oc1ccccc1 | F[C](Cc1ccccc1)Oc1ccccc1 + [H] | 100.1 |
| fluoro | FC(F)Cc1ccccc1 | F[C](F)Cc1ccccc1 + [H] | 101.6 |
| acetoxy | CC(=O)OC(F)Cc1ccccc1 | CC(=O)O[C](F)Cc1ccccc1 + [H] | 101.8 |

| substituent | molecule | product | bond dissociation enthalpy (kcal/mol) |
| --- | --- | --- | --- |
| tert-butyl | CC(C)(C)c1cccc(S(=O)(=O)NCN)c1 | CC(C)(C)c1[c]ccc(S(=O)(=O)NCN)c1 + [H] | 111.6 |
| dimethylamino | CN(C)c1cccc(S(=O)(=O)NCN)c1 | CN(C)c1[c]ccc(S(=O)(=O)NCN)c1 + [H] | 111.8 |
| cyclopropyl | NCNS(=O)(=O)c1cccc(C2CC2)c1 | NCNS(=O)(=O)c1cc[c]c(C2CC2)c1 + [H] | 112.6 |
| carbamoyl | NCNS(=O)(=O)c1cccc(C(N)=O)c1 | NCNS(=O)(=O)c1cc[c]c(C(N)=O)c1 + [H] | 112.7 |
| isopropyl | CC(C)c1cccc(S(=O)(=O)NCN)c1 | CC(C)c1[c]ccc(S(=O)(=O)NCN)c1 + [H] | 112.9 |
| phenyl | NCNS(=O)(=O)c1cccc(-c2ccccc2)c1 | NCNS(=O)(=O)c1cc[c]c(-c2ccccc2)c1 + [H] | 112.9 |
| ethyl | CCc1cccc(S(=O)(=O)NCN)c1 | CCc1[c]ccc(S(=O)(=O)NCN)c1 + [H] | 113.0 |
| methyl | Cc1cccc(S(=O)(=O)NCN)c1 | Cc1[c]ccc(S(=O)(=O)NCN)c1 + [H] | 113.0 |
| hydroxymethyl | NCNS(=O)(=O)c1cccc(CO)c1 | NCNS(=O)(=O)c1cc[c]c(CO)c1 + [H] | 113.0 |
| aminomethyl | NCNS(=O)(=O)c1cccc(CN)c1 | NCNS(=O)(=O)c1cc[c]c(CN)c1 + [H] | 113.1 |
| H | NCNS(=O)(=O)c1ccccc1 | NCNS(=O)(=O)c1cc[c]cc1 + [H] | 113.2 |
| vinyl | C=Cc1cccc(S(=O)(=O)NCN)c1 | C=Cc1[c]ccc(S(=O)(=O)NCN)c1 + [H] | 113.3 |
| methylthio | CSc1cccc(S(=O)(=O)NCN)c1 | CSc1[c]ccc(S(=O)(=O)NCN)c1 + [H] | 113.5 |
| acetamido | CC(=O)Nc1cccc(S(=O)(=O)NCN)c1 | CC(=O)Nc1[c]ccc(S(=O)(=O)NCN)c1 + [H] | 113.6 |
| amino | NCNS(=O)(=O)c1cccc(N)c1 | NCNS(=O)(=O)c1cc[c]c(N)c1 + [H] | 113.6 |
| methoxy | COc1cccc(S(=O)(=O)NCN)c1 | COc1[c]ccc(S(=O)(=O)NCN)c1 + [H] | 113.6 |
| acetyl | CC(=O)c1cccc(S(=O)(=O)NCN)c1 | CC(=O)c1[c]ccc(S(=O)(=O)NCN)c1 + [H] | 113.8 |
| mercapto | NCNS(=O)(=O)c1cccc(S)c1 | NCNS(=O)(=O)c1cc[c]c(S)c1 + [H] | 113.8 |
| hydroxy | NCNS(=O)(=O)c1cccc(O)c1 | NCNS(=O)(=O)c1cc[c]c(O)c1 + [H] | 114.1 |
| formyl | NCNS(=O)(=O)c1cccc(C=O)c1 | NCNS(=O)(=O)c1cc[c]c(C=O)c1 + [H] | 114.2 |
| ethynyl | C#Cc1cccc(S(=O)(=O)NCN)c1 | C#Cc1[c]ccc(S(=O)(=O)NCN)c1 + [H] | 114.4 |
| methoxycarbonyl | COC(=O)c1cccc(S(=O)(=O)NCN)c1 | COC(=O)c1[c]ccc(S(=O)(=O)NCN)c1 + [H] | 114.4 |
| bromo | NCNS(=O)(=O)c1cccc(Br)c1 | NCNS(=O)(=O)c1cc[c]c(Br)c1 + [H] | 114.4 |
| carboxy | NCNS(=O)(=O)c1cccc(C(=O)O)c1 | NCNS(=O)(=O)c1cc[c]c(C(=O)O)c1 + [H] | 114.5 |
| trifluoromethyl | NCNS(=O)(=O)c1cccc(C(F)(F)F)c1 | NCNS(=O)(=O)c1cc[c]c(C(F)(F)F)c1 + [H] | 114.6 |
| chloro | NCNS(=O)(=O)c1cccc(Cl)c1 | NCNS(=O)(=O)c1cc[c]c(Cl)c1 + [H] | 114.9 |
| cyano | N#Cc1cccc(S(=O)(=O)NCN)c1 | N#Cc1[c]ccc(S(=O)(=O)NCN)c1 + [H] | 115.0 |
| methylsulfonyl | CS(=O)(=O)c1cccc(S(=O)(=O)NCN)c1 | CS(=O)(=O)c1[c]ccc(S(=O)(=O)NCN)c1 + [H] | 115.1 |
| acetoxy | CC(=O)Oc1cccc(S(=O)(=O)NCN)c1 | CC(=O)Oc1[c]ccc(S(=O)(=O)NCN)c1 + [H] | 115.1 |
| fluoro | NCNS(=O)(=O)c1cccc(F)c1 | NCNS(=O)(=O)c1cc[c]c(F)c1 + [H] | 115.7 |
| nitro | NCNS(=O)(=O)c1cccc([N+](=O)[O-])c1 | NCNS(=O)(=O)c1cc[c]c([N+](=O)[O-])c1 + [H] | 116.1 |